One bond to hydrogen stretched or pressed: computed positions (Å) and forces (eV/Å, ±0.009); atoms in the order of the SMILES, hydrogens last

| molecule | bond | relaxed length (Å) | length (Å) | force on H, away from its neighbour (eV/Å) | energy above the relaxed shape (eV) |
| --- | --- | --- | --- | --- | --- |
| C=CC[C@H](O)/C=C/C(=O)CN | N11–H24 | 1.012 | 0.891 | 7.950 | 0.422 |
| COCc1cc(N)[nH]n1 | C1–H10 | 1.095 | 0.965 | 6.149 | 0.352 |
| CC#CCC(=O)SCCOC | C9–H19 | 1.096 | 1.204 | -2.470 | 0.149 |
| CNC(=O)[C@H](N)c1ccc(Cl)cc1 | C1–H14 | 1.086 | 0.957 | 6.432 | 0.366 |

C=CC[C@H](O)/C=C/C(=O)CN

| atom | x (Å) | y (Å) | z (Å) | Fx (eV/Å) | Fy (eV/Å) | Fz (eV/Å) |
| --- | --- | --- | --- | --- | --- | --- |
| C1 | -1.530 | -3.781 | -1.535 | 0.013 | -0.018 | 0.006 |
| C2 | -0.382 | -3.208 | -1.171 | -0.017 | 0.018 | 0.001 |
| C3 | -0.174 | -1.729 | -1.084 | -0.001 | -0.008 | -0.025 |
| C4 | -0.169 | -1.266 | 0.379 | 0.006 | -0.037 | 0.018 |
| O5 | -1.406 | -1.563 | 1.003 | 0.001 | 0.024 | 0.012 |
| C6 | 0.018 | 0.212 | 0.464 | -0.025 | 0.016 | -0.002 |
| C7 | 1.147 | 0.794 | 0.877 | 0.009 | 0.022 | -0.006 |
| C8 | 1.369 | 2.256 | 0.922 | -0.027 | -0.011 | -0.007 |
| O9 | 2.435 | 2.698 | 1.303 | 0.035 | 0.025 | 0.013 |
| C10 | 0.250 | 3.191 | 0.479 | -0.150 | 0.010 | 0.031 |
| N11 | 0.548 | 4.602 | 0.594 | -6.425 | -1.634 | 3.873 |
| H12 | -2.379 | -3.185 | -1.844 | -0.001 | 0.009 | -0.005 |
| H13 | -1.643 | -4.856 | -1.551 | 0.002 | 0.009 | 0.000 |
| H14 | 0.451 | -3.835 | -0.868 | 0.006 | -0.008 | 0.003 |
| H15 | -0.975 | -1.205 | -1.609 | 0.006 | -0.001 | 0.004 |
| H16 | 0.776 | -1.447 | -1.541 | -0.003 | 0.000 | 0.003 |
| H17 | 0.653 | -1.765 | 0.907 | -0.008 | 0.007 | -0.010 |
| H18 | -1.654 | -2.456 | 0.746 | -0.001 | -0.013 | -0.008 |
| H19 | -0.835 | 0.800 | 0.144 | 0.012 | -0.003 | 0.003 |
| H20 | 1.989 | 0.198 | 1.211 | 0.004 | 0.002 | 0.003 |
| H21 | -0.645 | 2.962 | 1.058 | 0.005 | -0.029 | -0.019 |
| H22 | 0.006 | 2.957 | -0.560 | 0.000 | 0.003 | 0.006 |
| H23 | 0.733 | 4.825 | 1.563 | -0.156 | -0.012 | 0.037 |
| H24 | 1.312 | 4.775 | 0.170 | 6.717 | 1.630 | -3.932 |

COCc1cc(N)[nH]n1

| atom | x (Å) | y (Å) | z (Å) | Fx (eV/Å) | Fy (eV/Å) | Fz (eV/Å) |
| --- | --- | --- | --- | --- | --- | --- |
| C1 | -2.194 | -0.508 | 1.476 | 4.401 | 1.420 | 3.506 |
| O2 | -1.881 | 0.857 | 1.298 | 0.095 | 0.192 | 0.034 |
| C3 | -1.540 | 1.152 | -0.043 | -0.011 | -0.025 | 0.010 |
| C4 | -0.264 | 0.506 | -0.474 | 0.028 | -0.002 | 0.012 |
| C5 | 1.012 | 0.615 | 0.127 | -0.013 | -0.011 | -0.017 |
| C6 | 1.827 | -0.183 | -0.643 | -0.037 | 0.015 | 0.003 |
| N7 | 3.197 | -0.454 | -0.617 | 0.025 | -0.024 | -0.008 |
| N8 | 1.044 | -0.704 | -1.615 | 0.001 | 0.015 | 0.031 |
| N9 | -0.246 | -0.305 | -1.524 | -0.010 | -0.006 | -0.011 |
| H10 | -2.926 | -0.770 | 0.905 | -4.675 | -1.625 | -3.649 |
| H11 | -1.337 | -1.149 | 1.257 | 0.096 | 0.013 | 0.091 |
| H12 | -2.485 | -0.633 | 2.515 | 0.101 | 0.011 | 0.034 |
| H13 | -2.333 | 0.834 | -0.727 | -0.002 | 0.007 | -0.023 |
| H14 | -1.451 | 2.236 | -0.088 | -0.007 | 0.009 | -0.004 |
| H15 | 1.281 | 1.173 | 1.006 | 0.006 | 0.003 | 0.003 |
| H16 | 3.398 | -1.436 | -0.490 | -0.003 | 0.010 | -0.001 |
| H17 | 3.661 | 0.072 | 0.107 | -0.001 | 0.008 | 0.007 |
| H18 | 1.336 | -1.268 | -2.390 | 0.007 | -0.012 | -0.019 |

CC#CCC(=O)SCCOC

| atom | x (Å) | y (Å) | z (Å) | Fx (eV/Å) | Fy (eV/Å) | Fz (eV/Å) |
| --- | --- | --- | --- | --- | --- | --- |
| C1 | -1.003 | 2.534 | -3.347 | 0.010 | 0.026 | -0.040 |
| C2 | -0.201 | 2.575 | -2.129 | 0.032 | 0.000 | 0.068 |
| C3 | 0.461 | 2.614 | -1.122 | -0.025 | -0.001 | -0.045 |
| C4 | 1.252 | 2.618 | 0.106 | 0.010 | -0.008 | -0.023 |
| C5 | 1.019 | 1.333 | 0.891 | 0.018 | -0.017 | 0.004 |
| O6 | 0.241 | 1.254 | 1.807 | -0.013 | -0.005 | 0.002 |
| S7 | 2.003 | -0.022 | 0.311 | -0.009 | 0.008 | 0.003 |
| C8 | 1.370 | -1.322 | 1.383 | 0.000 | -0.021 | -0.074 |
| C9 | 0.053 | -1.870 | 0.878 | 0.204 | -0.860 | -1.943 |
| O10 | -0.324 | -2.918 | 1.741 | 0.067 | 0.119 | -0.169 |
| C11 | -1.586 | -3.440 | 1.399 | -0.053 | -0.015 | -0.002 |
| H12 | -1.205 | 3.541 | -3.708 | 0.003 | -0.019 | 0.007 |
| H13 | -1.955 | 2.042 | -3.163 | -0.016 | -0.008 | 0.007 |
| H14 | -0.482 | 1.988 | -4.132 | -0.005 | 0.004 | 0.005 |
| H15 | 2.313 | 2.714 | -0.131 | -0.004 | 0.001 | 0.003 |
| H16 | 0.959 | 3.445 | 0.751 | -0.004 | 0.013 | 0.013 |
| H17 | 2.127 | -2.102 | 1.399 | 0.018 | -0.013 | 0.001 |
| H18 | 1.254 | -0.914 | 2.385 | -0.017 | -0.007 | -0.022 |
| H19 | 0.173 | -2.275 | -0.250 | -0.256 | 0.857 | 2.303 |
| H20 | -0.704 | -1.078 | 0.880 | 0.011 | -0.061 | -0.107 |
| H21 | -2.364 | -2.675 | 1.484 | 0.011 | -0.005 | -0.002 |
| H22 | -1.801 | -4.249 | 2.090 | -0.002 | 0.005 | 0.002 |
| H23 | -1.589 | -3.829 | 0.376 | 0.022 | 0.006 | 0.010 |

CNC(=O)[C@H](N)c1ccc(Cl)cc1

| atom | x (Å) | y (Å) | z (Å) | Fx (eV/Å) | Fy (eV/Å) | Fz (eV/Å) |
| --- | --- | --- | --- | --- | --- | --- |
| C1 | 1.625 | 2.384 | 2.050 | 4.074 | -1.364 | -4.363 |
| N2 | 1.374 | 1.030 | 1.612 | 0.066 | -0.136 | -0.089 |
| C3 | 0.138 | 0.496 | 1.641 | 0.020 | 0.044 | 0.032 |
| O4 | -0.847 | 1.056 | 2.095 | 0.023 | 0.007 | -0.009 |
| C5 | 0.024 | -0.900 | 1.019 | 0.007 | -0.025 | -0.017 |
| N6 | 1.320 | -1.575 | 0.996 | -0.009 | 0.005 | 0.000 |
| C7 | -0.529 | -0.738 | -0.380 | 0.040 | 0.003 | 0.002 |
| C8 | 0.299 | -0.752 | -1.500 | 0.006 | -0.008 | 0.011 |
| C9 | -0.227 | -0.563 | -2.774 | 0.035 | -0.001 | -0.039 |
| C10 | -1.589 | -0.350 | -2.920 | -0.026 | 0.003 | 0.019 |
| Cl11 | -2.251 | -0.112 | -4.502 | -0.003 | -0.003 | -0.012 |
| C12 | -2.432 | -0.323 | -1.816 | 0.025 | -0.001 | 0.024 |
| C13 | -1.895 | -0.518 | -0.551 | -0.047 | -0.001 | -0.018 |
| H14 | 0.989 | 2.605 | 2.730 | -4.259 | 1.494 | 4.582 |
| H15 | 1.515 | 3.098 | 1.234 | 0.086 | -0.033 | -0.058 |
| H16 | 2.631 | 2.456 | 2.457 | 0.023 | -0.011 | -0.078 |
| H17 | 2.090 | 0.480 | 1.167 | -0.033 | 0.018 | -0.002 |
| H18 | -0.727 | -1.417 | 1.622 | -0.001 | 0.006 | -0.002 |
| H19 | 1.253 | -2.427 | 0.455 | -0.004 | -0.001 | 0.002 |
| H20 | 1.582 | -1.841 | 1.936 | 0.004 | -0.003 | -0.001 |
| H21 | 1.362 | -0.906 | -1.382 | -0.016 | 0.005 | -0.001 |
| H22 | 0.411 | -0.578 | -3.645 | -0.012 | 0.002 | 0.021 |
| H23 | -3.490 | -0.153 | -1.950 | -0.004 | 0.001 | -0.003 |
| H24 | -2.539 | -0.484 | 0.317 | 0.004 | 0.003 | -0.005 |